Calculated reaction energies (isolated molecules, 298.15 K, ±2 kJ/mol)

reaction: type; ΔH (kJ/mol); ΔG (kJ/mol)
CSCCCN(C)C + C ⇌ CCCSC + CN(C)C: exchange of groups with methane; 17; 10
CSCCCN(C)C + C ⇌ CCN(C)C + CCSC: exchange of groups with methane; 14; 4